Computed isomers of C7H10O2 (gas phase, 298.15 K, machine-learned potential, ±0.8 kJ/mol)

| isomer | relative enthalpy (kJ/mol) |
| --- | --- |
| C=C(C)[C@H]1C[C@@H]1C(=O)O | 0.0 |
| C=C(C)[C@H]1C[C@H]1C(=O)O | 8.6 |